Geometry and vibrations, computed (isolated molecules, Å, at the energy minimum)

COc1ccc(CC(O)(O)C(C)=O)cc1, C11H14O4:

29
C11H14O4
C -2.4926 3.8897 -0.8072
H 0.4935 -2.5541 -0.7354
H -2.0988 4.0373 -1.8143
C 0.5068 -2.3524 2.1581
H -3.3951 4.4782 -0.6824
H -0.2304 2.8952 -1.1720
H 1.5404 -1.6068 -1.7791
H -1.7469 4.2069 -0.0764
O 2.7647 -2.7520 0.2243
H -1.6716 -1.7486 -0.3341
C -2.2841 0.2903 -0.4489
H 0.4528 -2.3166 3.2417
C -0.0041 -0.4724 -0.7891
O 2.9531 -0.4692 0.0065
C -1.8902 1.6080 -0.6795
C -0.5591 1.8860 -0.9779
C 2.0726 -1.5148 0.2475
O -2.8728 2.5438 -0.5979
C 0.3672 0.8466 -1.0329
H -0.4707 -2.0992 1.7458
H 1.3978 1.0711 -1.2677
H 2.9860 0.0362 0.8351
C -1.3486 -0.7291 -0.5046
C 0.9994 -1.5937 -0.8320
H -3.3231 0.0889 -0.2318
C 1.4999 -1.3443 1.6712
H 3.6733 -2.5495 0.4642
H 0.7752 -3.3484 1.8146
O 1.9051 -0.4272 2.3541

Vibrational wavenumbers, cm⁻¹: 27, 43, 79, 80, 113, 123, 158, 213, 221, 239, 254, 267, 314, 320, 369, 404, 426, 429, 470, 515, 528, 561, 572, 600, 646, 663, 700, 741, 781, 831, 841, 862, 910, 959, 980, 988, 1032, 1035, 1056, 1082, 1089, 1115, 1134, 1183, 1197, 1208, 1214, 1232, 1263, 1291, 1333, 1338, 1361, 1385, 1402, 1446, 1456, 1472, 1480, 1485, 1489, 1507, 1518, 1556, 1627, 1665, 1769, 3022, 3054, 3058, 3091, 3110, 3134, 3158, 3167, 3169, 3199, 3206, 3220, 3646, 3824
Zero-point energy: 148.3 kcal/mol
Entropy at 298.15 K (vibrations below 60 cm^-1 counted as 60): 511.2 J/(mol K)
Rotational constants (GHz): 1.271, 0.313, 0.305

COc1ccc(CC(O)(O)C(F)F)cc1, C10H12F2O3:

27
C10H12F2O3
C 0.3187 1.3695 -0.5329
C -1.9385 -0.2244 -0.8622
O -3.2304 1.8308 -1.0133
C -0.6767 -0.7996 -0.6977
H -2.7984 -0.8624 -0.9928
H 3.1388 -2.6718 1.2548
O 1.1687 -1.2921 1.9482
H 1.1916 1.9919 -0.3957
H -5.2126 1.7536 -1.3081
C 2.1752 -0.7127 1.1662
O 2.4626 0.5927 1.5696
C -4.3940 1.0501 -1.2033
C -0.9216 1.9556 -0.6968
C 0.4639 -0.0238 -0.5330
H -4.3176 0.4436 -2.1073
F 4.3926 -1.2784 0.5713
H 2.5912 -0.1204 -0.8373
H 0.3430 -0.8493 1.7214
H -0.5897 -1.8787 -0.7054
F 3.8262 -1.4517 2.6707
H -4.5795 0.4013 -0.3457
C -2.0593 1.1604 -0.8612
C 1.8063 -0.6640 -0.3157
H 1.7930 -1.6868 -0.6942
C 3.3803 -1.6209 1.4000
H -1.0383 3.0297 -0.7003
H 2.7043 0.5575 2.5006

Vibrational wavenumbers, cm⁻¹: 34, 46, 62, 86, 100, 158, 182, 223, 262, 272, 310, 319, 354, 367, 398, 403, 426, 439, 470, 527, 545, 571, 597, 646, 712, 741, 783, 826, 841, 858, 866, 927, 951, 984, 1018, 1033, 1082, 1100, 1121, 1134, 1145, 1182, 1183, 1198, 1214, 1237, 1268, 1297, 1324, 1339, 1357, 1364, 1388, 1395, 1456, 1473, 1480, 1484, 1507, 1517, 1556, 1628, 1665, 3022, 3063, 3091, 3119, 3127, 3160, 3174, 3195, 3210, 3221, 3773, 3807
Zero-point energy: 133.5 kcal/mol
Entropy at 298.15 K (vibrations below 60 cm^-1 counted as 60): 500.0 J/(mol K)
Rotational constants (GHz): 1.879, 0.244, 0.239

COc1ccc(CC(O)(O)CC(C)=O)cc1, C12H16O4:

32
C12H16O4
C 3.2086 -1.5100 2.0580
O 0.8225 0.1865 2.1188
C -1.7949 0.8581 0.7143
C 4.3628 -2.1465 1.3458
H 5.3023 -1.7574 1.7247
H -0.2881 -2.1155 0.0547
C -2.5071 1.8913 -1.3432
H -1.7509 0.8609 1.7942
H -3.8159 3.8592 -3.5612
C -1.1589 -0.1695 0.0059
C -3.2587 2.9630 -3.3102
C 0.9936 -0.8103 1.1547
H 1.8545 -2.7705 0.9481
H 1.6700 0.2896 2.5760
O 1.7419 -0.3346 0.0529
H -1.9074 0.8670 -3.1452
H 1.3286 -2.3624 2.5955
H -0.7329 -0.9198 -1.9518
O -3.1845 2.9313 -1.8988
H -0.9423 -1.5823 1.6074
C -2.4608 1.8730 0.0534
H -2.2647 3.0161 -3.7576
C -0.4030 -1.2573 0.7172
C 1.8139 -1.9818 1.6969
C -1.8821 0.8825 -2.0668
H 4.2653 -1.9294 0.2811
H 4.3239 -3.2299 1.4619
H -2.9526 2.6672 0.5965
H -3.7830 2.0873 -3.6967
H 1.2501 0.4040 -0.3219
C -1.2146 -0.1354 -1.3818
O 3.3645 -0.6247 2.8774

Vibrational wavenumbers, cm⁻¹: 31, 35, 53, 58, 90, 108, 149, 170, 192, 218, 245, 265, 317, 338, 350, 374, 390, 426, 430, 441, 489, 519, 524, 547, 574, 610, 646, 688, 733, 771, 818, 824, 830, 850, 863, 912, 928, 950, 982, 998, 1018, 1033, 1042, 1083, 1096, 1131, 1166, 1183, 1187, 1198, 1214, 1231, 1237, 1270, 1293, 1323, 1338, 1346, 1358, 1374, 1398, 1455, 1465, 1473, 1480, 1481, 1483, 1484, 1506, 1518, 1555, 1628, 1664, 1758, 3021, 3042, 3054, 3069, 3088, 3107, 3114, 3130, 3158, 3166, 3172, 3194, 3209, 3220, 3685, 3787
Zero-point energy: 166.4 kcal/mol
Entropy at 298.15 K (vibrations below 60 cm^-1 counted as 60): 535.1 J/(mol K)
Rotational constants (GHz): 1.593, 0.210, 0.204

COc1ccc(CC(O)(O)CN)cc1, C10H15NO3:

29
C10H15NO3
H 1.0905 0.1355 2.2503
O -1.6188 -3.4130 -1.9100
H -2.7641 -0.9707 -1.5039
C -1.2028 -2.4038 -1.0977
C 0.4619 -1.6786 0.4811
N 2.3814 3.7531 0.9679
H -1.8575 0.7244 0.0143
H -3.6523 -3.0050 -1.9830
H 3.1554 3.4580 0.3883
C 1.1187 1.7050 0.8099
H -0.4075 1.0657 2.1503
O 0.1694 2.4457 0.0956
H 1.2033 2.9933 2.5077
H 2.7069 4.4964 1.5675
C 1.8902 2.6218 1.7487
O 2.0977 1.1719 -0.0603
H -2.9828 -4.1061 -3.2059
C -2.8061 -3.1943 -2.6454
C 0.3826 0.5986 1.5618
C -0.1869 -0.4518 0.6478
H 0.4649 -3.5971 -0.5005
C -1.8617 -1.1858 -0.9528
H -2.6946 -2.3575 -3.3374
H 1.3697 -1.8777 1.0361
C -1.3485 -0.2243 -0.0838
C -0.0342 -2.6468 -0.3765
H 0.6154 3.2808 -0.1085
H 1.6341 0.6218 -0.6998
H 2.6756 2.0404 2.2383

Vibrational wavenumbers, cm⁻¹: 33, 48, 59, 97, 140, 170, 200, 237, 262, 287, 316, 332, 351, 372, 386, 425, 443, 459, 513, 530, 554, 618, 646, 668, 732, 768, 812, 830, 844, 859, 872, 918, 955, 963, 977, 1025, 1033, 1077, 1083, 1100, 1121, 1141, 1183, 1198, 1212, 1223, 1235, 1258, 1290, 1324, 1330, 1336, 1355, 1367, 1410, 1454, 1478, 1480, 1486, 1502, 1506, 1518, 1556, 1628, 1650, 1664, 3021, 3029, 3052, 3089, 3102, 3108, 3157, 3175, 3195, 3204, 3219, 3524, 3615, 3694, 3798
Zero-point energy: 154.2 kcal/mol
Entropy at 298.15 K (vibrations below 60 cm^-1 counted as 60): 489.1 J/(mol K)
Rotational constants (GHz): 2.069, 0.294, 0.282

COc1ccc(CC(O)(O)[S@@](C)=O)cc1, C10H14O4S:

29
C10H14O4S
C 0.1472 -1.0015 4.4167
H 3.1066 0.4099 -0.7890
C -0.2203 0.7861 -2.5687
H 1.5319 -0.3256 -0.3626
O 2.0891 1.9418 -3.0507
H -0.7420 2.0273 0.7630
H -1.4310 -1.7905 -1.0271
C -1.1674 -1.1904 -0.1672
C -1.1253 0.2036 -0.2887
H -2.2458 0.4386 -2.1153
C -0.4955 -1.0477 2.1432
H 0.3290 -1.7269 5.2021
H 0.4238 -0.5418 -3.7793
C -0.8563 -1.8106 1.0284
O -0.0097 -0.5462 -2.9204
C -1.3881 0.8801 -1.6059
C -0.7765 0.9476 0.8309
C -0.4585 0.3388 2.0466
H -0.1929 0.9530 2.8927
H -1.5949 1.9381 -1.4531
H 2.2538 -0.6282 -1.9731
H -0.8874 -2.8862 1.1273
O -0.2078 -1.7496 3.2698
S 1.3456 1.5579 -1.8014
H -0.6618 -0.3339 4.7175
O -0.4224 1.5803 -3.6742
H 0.4648 1.9058 -3.9385
C 2.1388 0.0884 -1.1658
H 1.0529 -0.4182 4.2426

Vibrational wavenumbers, cm⁻¹: 36, 46, 56, 86, 96, 153, 170, 202, 230, 254, 266, 273, 292, 318, 344, 356, 377, 410, 426, 442, 472, 522, 551, 608, 635, 649, 685, 722, 733, 780, 827, 843, 863, 894, 949, 956, 966, 983, 990, 1033, 1061, 1082, 1108, 1126, 1144, 1183, 1198, 1214, 1231, 1249, 1289, 1313, 1335, 1339, 1357, 1392, 1449, 1455, 1460, 1477, 1480, 1481, 1507, 1517, 1556, 1628, 1665, 3022, 3055, 3059, 3091, 3120, 3158, 3160, 3175, 3177, 3192, 3208, 3220, 3464, 3811
Zero-point energy: 145.4 kcal/mol
Entropy at 298.15 K (vibrations below 60 cm^-1 counted as 60): 520.2 J/(mol K)
Rotational constants (GHz): 1.177, 0.295, 0.273

COc1ccc(CC(O)(O)SC)cc1, C10H14O3S:

28
C10H14O3S
H -0.0768 2.3894 1.2625
H 1.3708 -2.8769 -3.4518
C 1.7774 -2.0142 -3.9824
H -3.2672 1.2099 1.3472
O 0.9382 -0.8845 -3.8430
H 2.7835 -1.8043 -3.6153
O -1.6091 -0.5250 1.7671
C 1.0289 -0.4047 -0.1953
H 1.9291 -1.8539 -1.4936
H -0.8073 0.4321 5.4815
O -2.4090 1.5198 1.0408
C 1.2971 -0.9813 -1.4392
C -0.0782 1.3011 1.2863
H -0.4789 1.1453 -3.3757
C -0.3187 1.2756 -1.2348
H 1.4674 -0.8470 0.6908
H 0.6770 0.9787 2.0021
H -1.1240 -0.8285 4.2670
H -1.2899 -0.8143 0.9028
S -1.7176 1.3871 3.5388
H 0.3122 0.2172 4.1310
H 1.8170 -2.2288 -5.0448
C -0.0625 0.7201 -2.4739
C -0.7329 0.1703 4.4285
C -1.4449 0.8621 1.8138
C 0.2267 0.7229 -0.0687
C 0.7476 -0.4141 -2.5827
H -0.9559 2.1457 -1.1589

Vibrational wavenumbers, cm⁻¹: 36, 47, 60, 86, 101, 149, 179, 193, 220, 252, 266, 311, 343, 359, 370, 398, 426, 432, 451, 461, 526, 543, 580, 646, 720, 736, 747, 794, 828, 840, 862, 918, 940, 951, 982, 984, 989, 1032, 1080, 1084, 1109, 1133, 1183, 1197, 1214, 1231, 1253, 1289, 1315, 1337, 1338, 1352, 1364, 1413, 1454, 1471, 1476, 1480, 1492, 1507, 1518, 1554, 1627, 1663, 3021, 3053, 3070, 3089, 3126, 3139, 3159, 3165, 3169, 3193, 3209, 3220, 3741, 3802
Zero-point energy: 143.0 kcal/mol
Entropy at 298.15 K (vibrations below 60 cm^-1 counted as 60): 508.1 J/(mol K)
Rotational constants (GHz): 1.770, 0.261, 0.244